Enthalpies of homolysis of O=S(=O)(NCCl)c1cccc(C2CC2)c1, calculated (gas phase, 298.15 K, from a machine-learned potential, ±3 kJ/mol):

| bond | radicals formed | enthalpy of homolysis (kJ/mol) |
| --- | --- | --- |
| N-S | O=[S](=O)c1cccc(C2CC2)c1 + [NH]CCl | 309.4 |
| C-N | [NH]S(=O)(=O)c1cccc(C2CC2)c1 + [CH2]Cl | 371.0 |
| C-Cl | [CH2]NS(=O)(=O)c1cccc(C2CC2)c1 + [Cl] | 336.8 |
| C-S | O=[S](=O)NCCl + [c]1cccc(C2CC2)c1 | 360.7 |
| C-C | O=S(=O)(NCCl)c1c[c]ccc1 + [CH]1CC1 | 475.9 |
| N-H | O=S(=O)([N]CCl)c1cccc(C2CC2)c1 + [H] | 443.1 |
| C-H | O=S(=O)(N[CH]Cl)c1cccc(C2CC2)c1 + [H] | 404.9 |
| C-H | O=S(=O)(NCCl)c1[c]ccc(C2CC2)c1 + [H] | 482.1 |
| C-H | O=S(=O)(NCCl)c1c[c]cc(C2CC2)c1 + [H] | 473.4 |
| C-H | O=S(=O)(NCCl)c1cc[c]c(C2CC2)c1 + [H] | 473.4 |
| C-H | O=S(=O)(NCCl)c1cccc([C]2CC2)c1 + [H] | 409.3 |
| C-H | O=S(=O)(NCCl)c1cccc(C2[CH]C2)c1 + [H] | 456.3 |
| C-H | O=S(=O)(NCCl)c1[c]c(C2CC2)ccc1 + [H] | 474.9 |